Computed tautomeric equilibria (isolated molecules, 298.15 K, ±0.016 eV):

| tautomer A | tautomer B | ΔH (A to B) (eV) | ΔG (A to B) (eV) |
| --- | --- | --- | --- |
| NCc1cscc1S | NCC1=CSCC1=S | 0.402 | 0.385 |